## Bond strengths, calculated (gas phase, 298.15 K, ±2 kJ/mol)

### NCNC(=O)OCF

| bond | radicals formed | bond dissociation enthalpy (kJ/mol) |
| --- | --- | --- |
| C-N | amino radical, [NH2] + [CH2]NC(=O)OCF | 351 |
| C-N | [CH2]N + [NH]C(=O)OCF | 394 |
| C-N | [NH]CN + O=[C]OCF | 432 |
| C-O | NCN[C]=O + [O]CF | 397 |
| C-O | NCNC([O])=O + [CH2]F | 398 |
| C-F | [CH2]OC(=O)NCN + fluorine atom, [F] | 484 |
| N-H | [NH]CNC(=O)OCF + hydrogen atom, [H] | 428 |
| C-H | N[CH]NC(=O)OCF + hydrogen atom, [H] | 388 |
| N-H | NC[N]C(=O)OCF + hydrogen atom, [H] | 459 |
| C-H | NCNC(=O)O[CH]F + hydrogen atom, [H] | 426 |

### NCNC(=O)OCc1ccccc1

| bond | radicals formed | bond dissociation enthalpy (kJ/mol) |
| --- | --- | --- |
| C-N | amino radical, [NH2] + [CH2]NC(=O)OCc1ccccc1 | 350 |
| C-N | [CH2]N + [NH]C(=O)OCc1ccccc1 | 390 |
| C-N | [NH]CN + O=[C]OCc1ccccc1 | 427 |
| C-O | NCN[C]=O + [O]Cc1ccccc1 | 417 |
| C-O | NCNC([O])=O + benzyl radical, [CH2]c1ccccc1 | 323 |
| C-C | [CH2]OC(=O)NCN + phenyl radical, [c]1ccccc1 | 426 |
| N-H | [NH]CNC(=O)OCc1ccccc1 + hydrogen atom, [H] | 430 |
| C-H | N[CH]NC(=O)OCc1ccccc1 + hydrogen atom, [H] | 395 |
| N-H | NC[N]C(=O)OCc1ccccc1 + hydrogen atom, [H] | 456 |
| C-H | NCNC(=O)O[CH]c1ccccc1 + hydrogen atom, [H] | 366 |
| C-H | NCNC(=O)OCc1[c]cccc1 + hydrogen atom, [H] | 472 |
| C-H | NCNC(=O)OCc1c[c]ccc1 + hydrogen atom, [H] | 471 |
| C-H | NCNC(=O)OCc1cc[c]cc1 + hydrogen atom, [H] | 472 |